Deprotonation enthalpies, calculated (isolated molecules, 298.15 K, from a machine-learned potential, ±2 kJ/mol)

COC(=O)CC(=O)C=C(O)CC(C)=O:

| ion formed | atom | deprotonation enthalpy (kJ/mol) |
| --- | --- | --- |
| COC(=O)CC(=O)C=C(O)[CH-]C(C)=O | C | 1368 |
| COC(=O)CC(=O)C=C([O-])CC(C)=O | O | 1383 |

COC(=O)CC(=O)C=C(O)OC(C)=O:

| ion formed | atom | deprotonation enthalpy (kJ/mol) |
| --- | --- | --- |
| COC(=O)CC(=O)C=C([O-])OC(C)=O | O | 1354 |

COC(=O)CC(=O)C=C(O)c1ccc(F)cc1:

| ion formed | atom | deprotonation enthalpy (kJ/mol) |
| --- | --- | --- |
| COC(=O)[CH-]C(=O)C=C(O)c1ccc(F)cc1 | C | 1385 |
| COC(=O)CC(=O)C=C([O-])c1ccc(F)cc1 | O | 1391 |

COC(=O)CC(=O)C=CO:

| ion formed | atom | deprotonation enthalpy (kJ/mol) |
| --- | --- | --- |
| COC(=O)[CH-]C(=O)C=CO | C | 1401 |
| COC(=O)CC(=O)C=C[O-] | O | 1404 |

COC(O)=CC(C)=O:

| ion formed | atom | deprotonation enthalpy (kJ/mol) |
| --- | --- | --- |
| COC([O-])=CC(C)=O | O | 1403 |

COc1ccc(CC(=O)C=C(O)CN)cc1:

| ion formed | atom | deprotonation enthalpy (kJ/mol) |
| --- | --- | --- |
| COc1ccc(CC(=O)C=C([O-])CN)cc1 | O | 1411 |
| COc1ccc([CH-]C(=O)C=C(O)CN)cc1 | C | 1437 |